Bonds broken and formed (calculated, isolated molecules, 298.15 K, bond dissociation enthalpies in kJ/mol, machine-learned potential, ±2 kJ/mol):

CCOC1CCCCC1 + N → NCCOC1CCCCC1 + [H][H]: ΔH 76.4 kJ/mol
  broken: C-H in CCOC1CCCCC1 428.5, N-H in N 448.6
  formed: C-N in NCCOC1CCCCC1 365.3, H-H in [H][H] 435.4